Enthalpies of isomers, computed (isolated molecules, 298.15 K, from a machine-learned potential, ±0.02 eV)

**C4H7NO2Si**

| isomer | relative enthalpy (eV) |
| --- | --- |
| O=[N+]([O-])C=C=CC[SiH3] | 3.335 |
| O=[N+]([O-])CC=C=C[SiH3] | 3.150 |
| O=[N+]([O-])C1=C[C@H]([SiH3])C1 | 3.140 |
| O=CCC(=O)/N=C\[SiH3] | 0.000 |

**C7H7F2NOS**

| isomer | relative enthalpy (eV) |
| --- | --- |
| CO[C@]1(C(F)F)Cc2scnc21 | 1.084 |
| O=N[C@H](CC(F)F)c1cccs1 | 1.376 |
| C[S@](=O)c1cccnc1C(F)F | 0.000 |
| O/N=C(\CC(F)F)c1cccs1 | 0.504 |
| O=N[C@H](Cc1cccs1)C(F)F | 1.492 |